**Reaction enthalpies from bond strengths, computed (gas phase, 298.15 K, bond dissociation enthalpies in kcal/mol, from a machine-learned potential, ±0.5 kcal/mol)**

NC(=O)C1CC(S)OC1=O + C -> CC1CC(S)OC1=O + NC=O: ΔH 9.5 kcal/mol
  broken: C-C in NC(=O)C1CC(S)OC1=O 84.3, C-H in C 104.7
  formed: C-C in CC1CC(S)OC1=O 85.7, C-H in NC=O 93.8

NC(=O)C1CC(c2ccccc2)C(=O)O1 + BrBr -> NC(=O)C1CC(Br)C(=O)O1 + Brc1ccccc1: ΔH -1.2 kcal/mol
  broken: C-C in NC(=O)C1CC(c2ccccc2)C(=O)O1 96.4, Br-Br in BrBr 46.0
  formed: C-Br in NC(=O)C1CC(Br)C(=O)O1 61.5, C-Br in Brc1ccccc1 82.1

NC1CC(Br)C(=O)O1 + Cl -> NC1CC(Cl)(Br)C(=O)O1 + [H][H]: ΔH 20.3 kcal/mol
  broken: C-H in NC1CC(Br)C(=O)O1 92.5, Cl-H in Cl 103.0
  formed: C-Cl in NC1CC(Cl)(Br)C(=O)O1 71.1, H-H in [H][H] 104.1

NC1CC(Br)OC1=O + C -> CC1CC(N)C(=O)O1 + Br: ΔH -4.3 kcal/mol
  broken: C-Br in NC1CC(Br)OC1=O 68.7, C-H in C 104.7
  formed: C-C in CC1CC(N)C(=O)O1 90.5, Br-H in Br 87.2